Reaction enthalpies from bond strengths, computed (gas phase, 298.15 K, bond dissociation enthalpies in kJ/mol, ±2 kJ/mol)

Cc1nc2ccc(C(=O)O)cc2[nH]1 + C (methane) -> COC(=O)c1ccc2nc(C)[nH]c2c1 + [H][H] (hydrogen); broken O-H in Cc1nc2ccc(C(=O)O)cc2[nH]1 456, C-H in C (methane) 438; formed O-C in COC(=O)c1ccc2nc(C)[nH]c2c1 364, H-H in [H][H] (hydrogen) 435; ΔH 894 - 799 = 95 kJ/mol

Nc1ccc(Cl)o1 + CCl (chloromethane) -> Cc1ccc(N)o1 + ClCl (chlorine); broken C-Cl in Nc1ccc(Cl)o1 425, C-Cl in CCl (chloromethane) 350; formed C-C in Cc1ccc(N)o1 474, Cl-Cl in ClCl (chlorine) 242; ΔH 775 - 716 = 59 kJ/mol